# Calculated bonds broken and formed (isolated molecules, 298.15 K, bond dissociation enthalpies in kJ/mol, ±2 kJ/mol)

COC(=O)c1nccc(SC)n1 + chlorine (ClCl) -> hydrogen chloride (Cl) + COC(=O)c1nccc(SCCl)n1; broken H-C in COC(=O)c1nccc(SC)n1 399.2, Cl-Cl in chlorine (ClCl) 242.0; formed H-Cl in hydrogen chloride (Cl) 431.1, C-Cl in COC(=O)c1nccc(SCCl)n1 315.4; ΔH 641.2 - 746.5 = -105.3 kJ/mol

COC(=O)c1nccc([N+](=O)[O-])n1 + ammonia (N) -> COC(=O)c1ncc(N)c([N+](=O)[O-])n1 + hydrogen ([H][H]); broken C-H in COC(=O)c1nccc([N+](=O)[O-])n1 489.7, N-H in ammonia (N) 448.6; formed C-N in COC(=O)c1ncc(N)c([N+](=O)[O-])n1 469.4, H-H in hydrogen ([H][H]) 435.4; ΔH 938.3 - 904.8 = 33.5 kJ/mol

COc1ccnc(C=O)n1 + methane (C) -> acetaldehyde (CC=O) + COc1ccncn1; broken C-C in COc1ccnc(C=O)n1 384.9, C-H in methane (C) 438.0; formed C-C in acetaldehyde (CC=O) 353.0, C-H in COc1ccncn1 454.1; ΔH 822.9 - 807.1 = 15.8 kJ/mol

COc1ccnc(CO)n1 + hydrogen chloride (Cl) -> COc1ccnc(CCl)n1 + water (O); broken C-O in COc1ccnc(CO)n1 361.3, Cl-H in hydrogen chloride (Cl) 431.1; formed C-Cl in COc1ccnc(CCl)n1 304.5, O-H in water (O) 496.4; ΔH 792.4 - 800.9 = -8.5 kJ/mol

COc1ccnc(Cc2ccccc2)n1 + hydrogen bromide (Br) -> BrCc1ccccc1 + COc1ccncn1; broken C-C in COc1ccnc(Cc2ccccc2)n1 375.8, Br-H in hydrogen bromide (Br) 364.7; formed C-Br in BrCc1ccccc1 244.8, C-H in COc1ccncn1 454.1; ΔH 740.5 - 698.9 = 41.6 kJ/mol

COc1ccnc(NC(C)=O)n1 + water (O) -> methanol (CO) + CC(=O)Nc1nccc(O)n1; broken C-O in COc1ccnc(NC(C)=O)n1 329.0, O-H in water (O) 496.4; formed C-O in methanol (CO) 384.1, O-H in CC(=O)Nc1nccc(O)n1 424.7; ΔH 825.4 - 808.8 = 16.6 kJ/mol